# Bond dissociation enthalpies (computed, isolated molecules, 298.15 K, machine-learned potential, ±2 kJ/mol)

## Nc1ccc(C2C=CC2)cc1

bond: radicals formed | bond dissociation enthalpy (kJ/mol)
C-H: Nc1ccc([C]2C=CC2)cc1 + hydrogen atom ([H]) | 336
N-H: [NH]c1ccc(C2C=CC2)cc1 + hydrogen atom ([H]) | 376
C-H: Nc1ccc(C2[CH]C=C2)cc1 + hydrogen atom ([H]) | 379
C-C: Nc1cc[c]cc1 + [CH]1C=CC1 | 397
C-N: amino radical ([NH2]) + [c]1ccc(C2C=CC2)cc1 | 435
C-H: Nc1ccc(C2[C]=CC2)cc1 + hydrogen atom ([H]) | 466
C-H: Nc1ccc(C2C=[C]C2)cc1 + hydrogen atom ([H]) | 466
C-H: Nc1c[c]c(C2C=CC2)cc1 + hydrogen atom ([H]) | 471
C-H: Nc1[c]cc(C2C=CC2)cc1 + hydrogen atom ([H]) | 472

## O=C1C(Cl)CCC1Oc1ccccc1

C-O: O=C1[CH]CCC1Cl + phenoxy radical ([O]c1ccccc1) | 230
C-Cl: O=C1[CH]CCC1Oc1ccccc1 + chlorine atom ([Cl]) | 303
C-H: O=C1[C](Oc2ccccc2)CCC1Cl + hydrogen atom ([H]) | 348
C-H: O=C1[C](Cl)CCC1Oc1ccccc1 + hydrogen atom ([H]) | 357
C-H: O=C1C(Cl)[CH]CC1Oc1ccccc1 + hydrogen atom ([H]) | 412
C-O: [O]C1CCC(Cl)C1=O + phenyl radical ([c]1ccccc1) | 414
C-H: O=C1C(Cl)C[CH]C1Oc1ccccc1 + hydrogen atom ([H]) | 418
C-H: O=C1C(Cl)CCC1Oc1c[c]ccc1 + hydrogen atom ([H]) | 471
C-H: O=C1C(Cl)CCC1Oc1[c]cccc1 + hydrogen atom ([H]) | 472
C-H: O=C1C(Cl)CCC1Oc1cc[c]cc1 + hydrogen atom ([H]) | 476

## C=C(C)CC#CC(C)C

C-C: C=C(C)CC#C[CH]C + methyl radical ([CH3]) | 325
C-H: C=C(C)[CH]C#CC(C)C + hydrogen atom ([H]) | 333
C-H: C=C(C)CC#C[C](C)C + hydrogen atom ([H]) | 362
C-C: C=[C]C + [CH2]C#CC(C)C | 365
C-H: [CH2]C(=C)CC#CC(C)C + hydrogen atom ([H]) | 373
C-C: C=[C]CC#CC(C)C + methyl radical ([CH3]) | 421
C-H: [CH2]C(C)C#CCC(=C)C + hydrogen atom ([H]) | 430
C-C: [CH2]C(=C)C + [C]#CC(C)C | 465
C-H: [CH]=C(C)CC#CC(C)C + hydrogen atom ([H]) | 470
C-C: [C]#CCC(=C)C + isopropyl radical (C[CH]C) | 514

## CP(C)(=O)c1cccc(CCO)c1

C-C: [CH2]c1cccc(P(C)(C)=O)c1 + [CH2]O | 317
C-P: methyl radical ([CH3]) + C[P](=O)c1cccc(CCO)c1 | 357
C-H: CP(C)(=O)c1cccc([CH]CO)c1 + hydrogen atom ([H]) | 380
C-H: CP(C)(=O)c1cccc(C[CH]O)c1 + hydrogen atom ([H]) | 400
C-O: [CH2]Cc1cccc(P(C)(C)=O)c1 + hydroxyl radical ([OH]) | 400
C-P: C[P](C)=O + OCCc1c[c]ccc1 | 407
C-H: [CH2]P(C)(=O)c1cccc(CCO)c1 + hydrogen atom ([H]) | 430
C-C: CP(C)(=O)c1c[c]ccc1 + [CH2]CO | 436
O-H: CP(C)(=O)c1cccc(CC[O])c1 + hydrogen atom ([H]) | 442
C-H: CP(C)(=O)c1[c]c(CCO)ccc1 + hydrogen atom ([H]) | 466
C-H: CP(C)(=O)c1[c]ccc(CCO)c1 + hydrogen atom ([H]) | 468
C-H: CP(C)(=O)c1cc[c]c(CCO)c1 + hydrogen atom ([H]) | 471
C-H: CP(C)(=O)c1c[c]cc(CCO)c1 + hydrogen atom ([H]) | 471

## BrC(CCc1ccco1)c1ccncc1

C-Br: bromine atom ([Br]) + [CH](CCc1ccco1)c1ccncc1 | 250
C-C: [CH2]C(Br)c1ccncc1 + [CH2]c1ccco1 | 310
C-C: Br[CH]c1ccncc1 + [CH2]Cc1ccco1 | 338
C-H: BrC(C[CH]c1ccco1)c1ccncc1 + hydrogen atom ([H]) | 360
C-H: Br[C](CCc1ccco1)c1ccncc1 + hydrogen atom ([H]) | 367
C-H: BrC([CH]Cc1ccco1)c1ccncc1 + hydrogen atom ([H]) | 406
C-C: Br[CH]CCc1ccco1 + [c]1ccncc1 | 425
C-H: BrC(CCc1ccco1)c1c[c]ncc1 + hydrogen atom ([H]) | 449
C-H: BrC(CCc1ccco1)c1[c]cncc1 + hydrogen atom ([H]) | 474
C-C: [CH2]CC(Br)c1ccncc1 + [c]1ccco1 | 476
C-H: BrC(CCc1cc[c]o1)c1ccncc1 + hydrogen atom ([H]) | 501
C-H: BrC(CCc1c[c]co1)c1ccncc1 + hydrogen atom ([H]) | 502
C-H: BrC(CCc1[c]cco1)c1ccncc1 + hydrogen atom ([H]) | 502

## C=CN1CC1CCO

C-C: [CH2]C1CN1C=C + [CH2]O | 365
C-N: vinyl radical ([CH]=C) + OCCC1C[N]1 | 388
C-H: C=CN1CC1C[CH]O + hydrogen atom ([H]) | 388
C-O: [CH2]CC1CN1C=C + hydroxyl radical ([OH]) | 404
C-C: C=CN1[CH]C1 + [CH2]CO | 407
C-H: C=CN1CC1[CH]CO + hydrogen atom ([H]) | 410
C-H: C=CN1C[C]1CCO + hydrogen atom ([H]) | 438
C-H: C=[C]N1CC1CCO + hydrogen atom ([H]) | 441
O-H: C=CN1CC1CC[O] + hydrogen atom ([H]) | 447
C-H: C=CN1[CH]C1CCO + hydrogen atom ([H]) | 448
C-H: [CH]=CN1CC1CCO + hydrogen atom ([H]) | 476